Proton affinities of C=CC=CSCC=C, computed (isolated molecules, 298.15 K, ±1.9 kJ/mol)

ion formed       atom  proton affinity (kJ/mol)
C=CC=C[SH+]CC=C  S     845.7